**Conformers, calculated (gas phase, atoms numbered as in the SMILES, hydrogens last, machine-learned potential, ±0.4 kJ/mol)**

C1CC[C@@H](OC[C@H]2CC[C@@H]3NC[C@H]3C2)COC1:

conformer: shape | energy above the lowest (kJ/mol)
1: C3-C4-O5-C6 -85°; C4-O5-C6-C7 176°; O5-C6-C7-C8 60°; C6 on C7 equatorial; N11 on C10 equatorial; C12 on C13 equatorial | 0.00
2: C3-C4-O5-C6 -178°; C4-O5-C6-C7 173°; O5-C6-C7-C8 63°; C6 on C7 equatorial; N11 on C10 equatorial; C12 on C13 equatorial | 1.44
3: C3-C4-O5-C6 -67°; C4-O5-C6-C7 -174°; O5-C6-C7-C8 173°; C6 on C7 equatorial; N11 on C10 equatorial; C12 on C13 equatorial | 1.72
4: C3-C4-O5-C6 -180°; C4-O5-C6-C7 164°; O5-C6-C7-C8 173°; C6 on C7 equatorial; N11 on C10 equatorial; C12 on C13 equatorial | 2.35

C#C[SiH2]OCc1ccc(C#N)cc1:

1: C2-Si3-O4-C5 46°; Si3-O4-C5-C6 60°; O4-C5-C6-C7 -108° | 0.00
2: C2-Si3-O4-C5 -63°; Si3-O4-C5-C6 88°; O4-C5-C6-C7 -146° | 1.24
3: C2-Si3-O4-C5 -58°; Si3-O4-C5-C6 179°; O4-C5-C6-C7 97° | 3.95
4: C2-Si3-O4-C5 180°; Si3-O4-C5-C6 -178°; O4-C5-C6-C7 179° | 4.79

NC(=O)COc1nc(F)n([C@@H](F)Nc2cnon2)n1:

1: H20-N1-C2-O3 -1°; N1-C2-C4-O5 -1°; C2-C4-O5-C6 -179°; C4-O5-C6-N7 179°; C8-N10-C11-F12 101° | 0.00
2: H20-N1-C2-O3 -180°; N1-C2-C4-O5 1°; C2-C4-O5-C6 180°; C4-O5-C6-N7 -1°; C8-N10-C11-F12 90° | 1.83
3: H20-N1-C2-O3 -178°; N1-C2-C4-O5 19°; C2-C4-O5-C6 78°; C4-O5-C6-N7 -179°; C8-N10-C11-F12 96° | 2.00
4: H20-N1-C2-O3 4°; N1-C2-C4-O5 -9°; C2-C4-O5-C6 -80°; C4-O5-C6-N7 -13°; C8-N10-C11-F12 91° | 2.92
5: H20-N1-C2-O3 -1°; N1-C2-C4-O5 -1°; C2-C4-O5-C6 -180°; C4-O5-C6-N7 0°; C8-N10-C11-F12 103° | 4.34

CSCC(=O)Nc1cccc(OC(C)=O)c1:

1: C1-S2-C3-C4 66°; S2-C3-C4-O5 -154°; C3-C4-N6-C7 179°; C4-N6-C7-C8 178°; C10-C11-O12-C13 -66° | 0.00
2: C1-S2-C3-C4 67°; S2-C3-C4-O5 -152°; C3-C4-N6-C7 180°; C4-N6-C7-C8 180°; C10-C11-O12-C13 -76° | 0.13
3: C1-S2-C3-C4 67°; S2-C3-C4-O5 -153°; C3-C4-N6-C7 179°; C4-N6-C7-C8 174°; C10-C11-O12-C13 103° | 0.67
4: C1-S2-C3-C4 -66°; S2-C3-C4-O5 152°; C3-C4-N6-C7 -178°; C4-N6-C7-C8 3°; C10-C11-O12-C13 122° | 1.03